Tautomeric equilibria (computed, gas phase, 298.15 K, machine-learned potential, ±0.6 kcal/mol)

{"tautomer_a": "CC(=CC1=CCC(=N)C=C1)C(=O)O", "tautomer_b": "CC(=Cc1ccc(N)cc1)C(=O)O", "delta_h_a_to_b_kcal_per_mol": -28.1, "delta_g_a_to_b_kcal_per_mol": -27.6, "b_at_equilibrium": ">99"}
{"tautomer_a": "CC(C=C1C=CC(=N)C=C1)=C(O)O", "tautomer_b": "CC(=Cc1ccc(N)cc1)C(=O)O", "delta_h_a_to_b_kcal_per_mol": -39.6, "delta_g_a_to_b_kcal_per_mol": -39.5, "b_at_equilibrium": ">99"}
{"tautomer_a": "CC(C=C1C=CC(=N)C=C1)C(=O)O", "tautomer_b": "CC(=Cc1ccc(N)cc1)C(=O)O", "delta_h_a_to_b_kcal_per_mol": -21.0, "delta_g_a_to_b_kcal_per_mol": -20.9, "b_at_equilibrium": ">99"}